Computed conformers (isolated molecules, atoms numbered as in the SMILES, hydrogens last, ±0.4 kJ/mol)

OCc1cccnc1F:

conformer: shape, relative energy (kJ/mol)
- 1: H10-O1-C2-C3 180°; O1-C2-C3-C4 0°, 0.00
- 2: H10-O1-C2-C3 74°; O1-C2-C3-C4 13°, 1.09

C=C(C)CN(C)C(=O)CC(C)(C)C:

- 1: C1-C2-C4-N5 7°; C2-C4-N5-C6 85°; C4-N5-C7-O8 175°; N5-C7-C9-C10 172°; C7-C9-C10-C11 -59°, 0.00
- 2: C1-C2-C4-N5 121°; C2-C4-N5-C6 -65°; C4-N5-C7-O8 6°; N5-C7-C9-C10 178°; C7-C9-C10-C11 -61°, 0.51
- 3: C1-C2-C4-N5 -119°; C2-C4-N5-C6 77°; C4-N5-C7-O8 4°; N5-C7-C9-C10 175°; C7-C9-C10-C11 -178°, 1.01
- 4: C1-C2-C4-N5 113°; C2-C4-N5-C6 -77°; C4-N5-C7-O8 -2°; N5-C7-C9-C10 99°; C7-C9-C10-C11 57°, 1.01
- 5: C1-C2-C4-N5 7°; C2-C4-N5-C6 86°; C4-N5-C7-O8 179°; N5-C7-C9-C10 -104°; C7-C9-C10-C11 63°, 1.15

C[Si](C)(C)c1nnncc1CCO:

- 1: C1-Si2-C5-N6 -7°; C9-C10-C11-C12 78°; C10-C11-C12-O13 -67°; C11-C12-O13-H28 171°, 0.00
- 2: C1-Si2-C5-N6 -8°; C9-C10-C11-C12 82°; C10-C11-C12-O13 -64°; C11-C12-O13-H28 80°, 0.87
- 3: C1-Si2-C5-N6 -47°; C9-C10-C11-C12 -95°; C10-C11-C12-O13 65°; C11-C12-O13-H28 -173°, 1.07
- 4: C1-Si2-C5-N6 170°; C9-C10-C11-C12 98°; C10-C11-C12-O13 180°; C11-C12-O13-H28 -63°, 3.27

O=S(=O)([C@@H]1CC[C@@H]2CNC[C@@H]2C1)[C@@H]1Cc2ncnnc21:

- 1: O1-S2-C4-C5 -69°; O1-S2-C13-C14 -81°; S2 on C4 equatorial; C8 on C7 axial; C10 on C11 equatorial, 0.00
- 2: O1-S2-C4-C5 67°; O1-S2-C13-C14 -89°; S2 on C4 equatorial; C8 on C7 axial; C10 on C11 equatorial, 0.51
- 3: O1-S2-C4-C5 -176°; O1-S2-C13-C14 -64°; S2 on C4 equatorial; C8 on C7 axial; C10 on C11 equatorial, 5.35
- 4: O1-S2-C4-C5 -71°; O1-S2-C13-C14 41°, 6.31
- 5: O1-S2-C4-C5 -67°; O1-S2-C13-C14 45°, 8.11

C#C[C@@H]1CC[C@@H](F)[C@@H](C(=O)Nc2cncc(OC)n2)C1:

- 1: C6-C8-C9-O10 -142°; C8-C9-N11-C12 177°; C9-N11-C12-C13 4°; C15-C16-O17-C18 -180°; C2 on C3 axial; F7 on C6 axial; C9 on C8 equatorial, 0.00
- 2: C6-C8-C9-O10 -150°; C8-C9-N11-C12 -180°; C9-N11-C12-C13 -1°; C15-C16-O17-C18 180°; C2 on C3 axial; F7 on C6 axial; C9 on C8 equatorial, 0.08
- 3: C6-C8-C9-O10 137°; C8-C9-N11-C12 -178°; C9-N11-C12-C13 4°; C15-C16-O17-C18 -179°; C2 on C3 equatorial; F7 on C6 equatorial; C9 on C8 axial, 1.06
- 4: C6-C8-C9-O10 -57°; C8-C9-N11-C12 -180°; C9-N11-C12-C13 0°; C15-C16-O17-C18 180°; C2 on C3 axial; F7 on C6 axial; C9 on C8 equatorial, 3.05

C#C[C@@H]1CC[C@@H](F)[C@H](C(=O)Nc2cncc(OC)n2)C1:

- 1: C6-C8-C9-O10 -71°; C8-C9-N11-C12 -178°; C9-N11-C12-C13 -5°; C15-C16-O17-C18 180°; C2 on C3 equatorial; F7 on C6 equatorial; C9 on C8 equatorial, 0.00
- 2: C6-C8-C9-O10 -103°; C8-C9-N11-C12 -177°; C9-N11-C12-C13 -8°; C15-C16-O17-C18 180°; C2 on C3 equatorial; F7 on C6 equatorial; C9 on C8 equatorial, 0.03
- 3: C6-C8-C9-O10 -121°; C8-C9-N11-C12 -179°; C9-N11-C12-C13 -1°; C15-C16-O17-C18 -179°, 18.62
- 4: C6-C8-C9-O10 -28°; C8-C9-N11-C12 174°; C9-N11-C12-C13 4°; C15-C16-O17-C18 -180°, 22.66
- 5: C6-C8-C9-O10 -54°; C8-C9-N11-C12 179°; C9-N11-C12-C13 -2°; C15-C16-O17-C18 180°, 22.67